Calculated geometry and vibrations of CC(=O)[C@H]1C[C@H]2CC[C@H]2C[C@@H]1/C=N\c1c[nH]nn1, C13H18N4O (gas phase, Å, at the energy minimum)

36
C13H18N4O
H -0.973 2.199 3.854
H 0.390 -0.695 0.184
H -0.296 -4.439 2.642
H 2.008 0.086 -1.495
H 1.355 1.507 0.270
C 0.094 -4.066 1.714
C -1.642 -1.199 0.554
H -0.600 -1.234 -1.977
H -0.358 2.960 -1.771
H -1.853 -0.015 -1.761
H -2.631 -0.749 0.663
H 1.704 2.664 -3.141
C -0.599 -0.300 -0.042
N 1.495 -3.873 -0.005
H -2.386 1.922 2.813
H 1.891 -5.183 1.490
C -0.582 1.086 2.069
C 0.411 1.984 -0.003
N 0.524 -3.027 -0.203
N -1.555 -2.407 0.954
C 0.068 0.797 -2.240
H 2.547 2.547 -1.582
C 1.600 0.625 -2.349
C -0.358 -3.109 0.838
H -1.683 1.545 0.291
C 1.721 2.158 -2.176
H -0.325 1.004 -3.237
O 0.105 0.261 2.632
C -1.320 2.159 2.826
H 0.409 2.968 0.471
H -1.200 3.128 2.344
H 1.989 0.181 -3.262
C -0.715 1.103 0.557
C -0.800 -0.245 -1.562
C 0.322 2.146 -1.518
N 1.245 -4.492 1.156

Frequencies (harmonic, cm-1): 21, 35, 43, 59, 84, 115, 125, 138, 172, 209, 235, 263, 278, 307, 353, 372, 385, 445, 478, 543, 583, 586, 598, 622, 646, 663, 692, 727, 738, 766, 798, 808, 844, 895, 910, 928, 935, 939, 958, 978, 988, 992, 1017, 1035, 1037, 1058, 1069, 1085, 1103, 1128, 1138, 1152, 1164, 1178, 1192, 1226, 1244, 1247, 1253, 1262, 1269, 1288, 1303, 1307, 1321, 1336, 1336, 1346, 1371, 1384, 1389, 1395, 1405, 1432, 1472, 1483, 1484, 1487, 1497, 1501, 1512, 1584, 1710, 1768, 3005, 3007, 3028, 3039, 3046, 3054, 3062, 3062, 3071, 3077, 3083, 3107, 3110, 3113, 3130, 3161, 3300, 3672
Zero-point energy: 190.6 kcal/mol
Entropy at 298.15 K (vibrations below 60 cm^-1 counted as 60): 540.5 J/(mol K)
Rotational constants (GHz): 0.579, 0.322, 0.244